## Reaction enthalpies from bond strengths, calculated (gas phase, 298.15 K, bond dissociation enthalpies in kJ/mol, from a machine-learned potential, ±1.9 kJ/mol)

CN(C)C=CN=[N+]=[N-] + hydrogen ([H][H]) → dimethylamine (CNC) + C=CN=[N+]=[N-]: ΔH -30.8 kJ/mol
  broken: N-C in CN(C)C=CN=[N+]=[N-] 399.3, H-H in hydrogen ([H][H]) 435.4
  formed: N-H in dimethylamine (CNC) 392.6, C-H in C=CN=[N+]=[N-] 472.9